## Calculated enthalpies of isomers (gas phase, 298.15 K, ±0.19 kcal/mol)

### C4H9ClN2

isomer	ΔH relative to the lowest isomer listed (kcal/mol)
NC[C@H]1N[C@@H]1CCl	0.0
NC[C@H]1N[C@H]1CCl	1.3

### C7H9FO2S

isomer	ΔH relative to the lowest isomer listed (kcal/mol)
C[S@](=O)[C@@H](F)Cc1ccco1	0.0
C[S@](=O)[C@H](F)Cc1ccco1	0.3